Reaction energies (calculated, isolated molecules, 298.15 K, ±0.7 kcal/mol):

{"reaction": "C=CC(CF)S(C)=O + C (methane) -> C=CC (propene) + CS(=O)CCF", "heat_of_reaction_kcal_per_mol": 3.9, "delta_g_kcal_per_mol": 1.7}
{"reaction": "C=CC(CF)S(C)=O + O (water) -> CS(=O)C(CF)CCO", "heat_of_reaction_kcal_per_mol": -11.5, "delta_g_kcal_per_mol": 1.1}
{"reaction": "NCC(O)CC1CC1 -> NCC=CC1CC1 + O (water)", "heat_of_reaction_kcal_per_mol": 13.3, "delta_g_kcal_per_mol": 1.5}
{"reaction": "NCC(O)CC1CC1 + [H][H] (hydrogen) -> CC(C)CC(O)CN", "heat_of_reaction_kcal_per_mol": -37.5, "delta_g_kcal_per_mol": -29.5}
{"reaction": "CC(=O)c1ccnc(CO)c1 + O[N+](=O)[O-] (nitric acid) -> CC(=O)c1ccnc(CO)c1[N+](=O)[O-] + O (water)", "heat_of_reaction_kcal_per_mol": -21.1, "delta_g_kcal_per_mol": -19.5}
{"reaction": "CC(=O)c1ccnc(CO)c1 + CO (methanol) -> COC(C)(O)c1ccnc(CO)c1", "heat_of_reaction_kcal_per_mol": -9.0, "delta_g_kcal_per_mol": 4.3}
{"reaction": "CC(C)(C)c1ccc(CO)cn1 -> CC(C)(C)c1ccc(C=O)cn1 + [H][H] (hydrogen)", "heat_of_reaction_kcal_per_mol": 14.7, "delta_g_kcal_per_mol": 6.3}
{"reaction": "CC(C)(C)c1ccc(CO)cn1 + ClCl (chlorine) -> CC(C)(C)c1cc(Cl)c(CO)cn1 + Cl (hydrogen chloride)", "heat_of_reaction_kcal_per_mol": -30.2, "delta_g_kcal_per_mol": -29.2}
{"reaction": "C#CCOC(=O)OCC + ClCl (chlorine) -> C#CCOC(=O)OCCCl + Cl (hydrogen chloride)", "heat_of_reaction_kcal_per_mol": -26.8, "delta_g_kcal_per_mol": -26.3}
{"reaction": "C#CCOC(=O)OCC + C (methane) -> C#C (acetylene) + CCOC(=O)OCC", "heat_of_reaction_kcal_per_mol": 1.8, "delta_g_kcal_per_mol": 1.8}
{"reaction": "CC(C)C1CC(C(C)(C)C)OC1=O + ClCl (chlorine) -> CC(C)C1CC(Cl)(C(C)(C)C)OC1=O + Cl (hydrogen chloride)", "heat_of_reaction_kcal_per_mol": -32.1, "delta_g_kcal_per_mol": -31.1}
{"reaction": "CC(C)C1CC(C(C)(C)C)OC1=O + C (methane) -> CC(C)C (isobutane) + CC1CC(C(C)C)C(=O)O1", "heat_of_reaction_kcal_per_mol": 4.8, "delta_g_kcal_per_mol": 2.7}